Calculated tautomeric equilibria (gas phase, 298.15 K, from a machine-learned potential, ±0.6 kcal/mol):

tautomer A: tautomer B, ΔH (A to B) (kcal/mol), ΔG (A to B) (kcal/mol)
C=C(C)C1=CC(C(=C)O)C=C(F)N1: CC(=O)c1cc(F)nc(C(C)C)c1, -44.9, -44.9
C=C(O)c1cc(F)nc(C(C)C)c1: CC(=O)c1cc(F)nc(C(C)C)c1, -10.7, -11.1
C=C(C)C1=CC(=C(C)O)C=C(F)N1: CC(=O)c1cc(F)nc(C(C)C)c1, -35.3, -34.7
C=C(C)C1=CC(C(C)=O)C=C(F)N1: CC(=O)c1cc(F)nc(C(C)C)c1, -33.7, -33.2
CC(C)(C)c1cc(Br)cc(=S)[nH]1: CC(C)(C)c1cc(Br)cc(S)n1, -1.5, -1.9
CC(C)(C)c1cc(C(F)(F)F)cc(=S)[nH]1: CC(C)(C)c1cc(C(F)(F)F)cc(S)n1, -1.5, -1.8